# Isomers (computed, gas phase, 298.15 K)

## C12H20N3OP (±1.1 kJ/mol)

isomer                                               enthalpy above the lowest of these (kJ/mol)
CC(C)[C@@H]1[C@@H]2[C@@H](C[C@@H]2C#N)N1/C=N\OP(C)C  0
CC(C)[C@@H]1[C@@H]2[C@@H](C#N)C[C@@H]2N1/C=N\OP(C)C  11

## C11H13FNO2P (±1.1 kJ/mol)

isomer                        enthalpy above the lowest of these (kJ/mol)
CP(C)CC(=O)O/N=C/c1ccc(F)cc1  0
CP(C)CC(=O)O/N=C\c1ccc(F)cc1  12

## C11H10FN (±1 kJ/mol)

isomer                          enthalpy above the lowest of these (kJ/mol)
CC#C[C@@H]1N[C@H]1c1ccc(F)cc1   0
CC#C[C@@H]1N[C@@H]1c1ccc(F)cc1  5

## C14H22N4O4S (±1.4 kJ/mol)

isomer                                                   enthalpy above the lowest of these (kJ/mol)
CC(=O)Nc1cc(OC[C@@H]2C[C@@H](CS(C)(=O)=O)C[C@H]2C)nnn1   0
CC(=O)Nc1cc(OC[C@@H]2C[C@H](CS(C)(=O)=O)C[C@H]2C)nnn1    1
CC(=O)Nc1cc(OC[C@@H]2C[C@@H](CS(C)(=O)=O)C[C@@H]2C)nnn1  4
CC(=O)Nc1cc(OC[C@@H]2C[C@H](CS(C)(=O)=O)C[C@@H]2C)nnn1   6

## C4H8N2O2 (±0.8 kJ/mol)

isomer                  enthalpy above the lowest of these (kJ/mol)
CN(C)/C=C/[N+](=O)[O-]  0
CN(C)/C=C\[N+](=O)[O-]  26

## C5H9P (±0.7 kJ/mol)

isomer        enthalpy above the lowest of these (kJ/mol)
C=C(C)/C=C/P  0
C=C(C)/C=C\P  14

## C4H5N3 (±1.4 kJ/mol)

isomer                   enthalpy above the lowest of these (kJ/mol)
N#CCCN=C=N               0
CC#CCN=[N+]=[N-]         243
C#C[C@@H](C)N=[N+]=[N-]  250

## C15H21N5OS (±4 kJ/mol)

isomer                                            enthalpy above the lowest of these (kJ/mol)
C[C@@H](CO[C@@]12Cc3[nH]cnc3N[C@H]1CCCN2)c1cscn1  0
O=C(c1cc[nH]c1)N1CCCS[C@@H](CCCc2nc[nH]n2)C1      1
C[C@@H](c1ncc(CO)nc1Cc1csnn1)C1CCNCC1             91
CN(c1cnnnc1)c1oncc1CCC[C@@H]1CCCSC1               327